Computed bonds broken and formed (gas phase, 298.15 K, bond dissociation enthalpies in kJ/mol, ±1.9 kJ/mol)

CC(=O)N(C)C + OO (hydrogen peroxide) → CN(C)C(=O)CO + O (water); broken C-H in CC(=O)N(C)C 414.4, O-O in OO (hydrogen peroxide) 209.5; formed C-O in CN(C)C(=O)CO 392.6, H-O in O (water) 496.4; ΔH 623.9 - 889.0 = -265.1 kJ/mol